Calculated conformers (gas phase, atoms numbered as in the SMILES, hydrogens last, machine-learned potential, ±0.004 eV):

**NC(=O)[C@H]1C(=O)N[C@H]1C1CC1**

{"conformer": "1", "shape": "H12-N1-C2-O3 -2°; N1-C2-C4-C5 26°; N7-C8-C9-C10 -40°; hydrogen bond N1-H···O6 2.21 Å", "energy_above_the_lowest_ev": 0.000}
{"conformer": "2", "shape": "H12-N1-C2-O3 -177°; N1-C2-C4-C5 23°; N7-C8-C9-C10 -90°; hydrogen bond N1-H···O6 2.19 Å", "energy_above_the_lowest_ev": 0.011}

**NC(=O)[C@H]1C(=O)N[C@@H]1C1CC1**

{"conformer": "1", "shape": "H12-N1-C2-O3 167°; N1-C2-C4-C5 43°; N7-C8-C9-C10 97°; hydrogen bond N1-H···O6 2.26 Å", "energy_above_the_lowest_ev": 0.000}
{"conformer": "2", "shape": "H12-N1-C2-O3 4°; N1-C2-C4-C5 38°; N7-C8-C9-C10 -73°; hydrogen bond N1-H···O6 2.22 Å", "energy_above_the_lowest_ev": 0.052}

**O[C@H]1Cc2cccc(Cl)c2C1**

{"conformer": "1", "shape": "H12-O1-C2-C3 -59°", "energy_above_the_lowest_ev": 0.000}
{"conformer": "2", "shape": "H12-O1-C2-C3 -172°", "energy_above_the_lowest_ev": 0.015}
{"conformer": "3", "shape": "H12-O1-C2-C3 173°", "energy_above_the_lowest_ev": 0.029}
{"conformer": "4", "shape": "H12-O1-C2-C3 -62°", "energy_above_the_lowest_ev": 0.041}

**C#C[C@H](Br)[Si](C)(C)N1CC[C@H](OC)[C@H](S(N)(=O)=O)[C@H]1C(=O)O**

{"conformer": "1", "shape": "C2-C3-Si5-C6 60°; C3-Si5-N8-C9 -81°; C10-C11-O12-C13 67°; C11-C14-S15-N16 69°; C14-S15-N16-H40 74°; Si5 on N8 equatorial; O12 on C11 equatorial; S15 on C14 axial; C20 on C19 axial; hydrogen bond N16-H···O12 2.09 Å", "energy_above_the_lowest_ev": 0.000}
{"conformer": "2", "shape": "C2-C3-Si5-C6 -166°; C3-Si5-N8-C9 -52°; C10-C11-O12-C13 160°; C11-C14-S15-N16 -27°; C14-S15-N16-H40 -155°; Si5 on N8 axial; O12 on C11 equatorial; S15 on C14 axial; C20 on C19 axial", "energy_above_the_lowest_ev": 0.064}
{"conformer": "3", "shape": "C2-C3-Si5-C6 173°; C3-Si5-N8-C9 -109°; C10-C11-O12-C13 152°; C11-C14-S15-N16 67°; C14-S15-N16-H40 71°; Si5 on N8 equatorial; O12 on C11 equatorial; S15 on C14 axial; C20 on C19 axial; hydrogen bond N16-H···O12 2.23 Å", "energy_above_the_lowest_ev": 0.099}
{"conformer": "4", "shape": "C2-C3-Si5-C6 51°; C3-Si5-N8-C9 -102°; C10-C11-O12-C13 66°; C11-C14-S15-N16 77°; C14-S15-N16-H40 -79°; Si5 on N8 equatorial; O12 on C11 equatorial; S15 on C14 axial; C20 on C19 axial; hydrogen bond N16-H···O12 2.30 Å", "energy_above_the_lowest_ev": 0.107}
{"conformer": "5", "shape": "C2-C3-Si5-C6 -68°; C3-Si5-N8-C9 -91°; C10-C11-O12-C13 79°; C11-C14-S15-N16 -71°; C14-S15-N16-H40 -83°; hydrogen bond N16-H···O12 2.17 Å", "energy_above_the_lowest_ev": 0.213}

**C#C[C@H](Br)[Si](C)(C)N1CC[C@H](OC)[C@H](S(N)(=O)=O)[C@@H]1C(=O)O**

{"conformer": "1", "shape": "C2-C3-Si5-C6 -61°; C3-Si5-N8-C9 -110°; C10-C11-O12-C13 99°; C11-C14-S15-N16 -48°; C14-S15-N16-H40 154°; Si5 on N8 equatorial; O12 on C11 axial; S15 on C14 equatorial; C20 on C19 axial; hydrogen bond N16-H···O21 2.05 Å", "energy_above_the_lowest_ev": 0.000}
{"conformer": "2", "shape": "C2-C3-Si5-C6 -179°; C3-Si5-N8-C9 -89°; C10-C11-O12-C13 79°; C11-C14-S15-N16 167°; C14-S15-N16-H40 135°; Si5 on N8 equatorial; O12 on C11 axial; S15 on C14 equatorial; C20 on C19 axial; hydrogen bond O22-H···O17 1.71 Å", "energy_above_the_lowest_ev": 0.012}
{"conformer": "3", "shape": "C2-C3-Si5-C6 173°; C3-Si5-N8-C9 -180°; C10-C11-O12-C13 63°; C11-C14-S15-N16 -53°; C14-S15-N16-H40 60°; Si5 on N8 equatorial; O12 on C11 axial; S15 on C14 equatorial; C20 on C19 axial; hydrogen bond O22-H···O17 1.91 Å", "energy_above_the_lowest_ev": 0.055}
{"conformer": "4", "shape": "C2-C3-Si5-C6 -60°; C3-Si5-N8-C9 -84°; C10-C11-O12-C13 110°; C11-C14-S15-N16 75°; C14-S15-N16-H40 -137°; Si5 on N8 equatorial; O12 on C11 axial; S15 on C14 equatorial; C20 on C19 axial", "energy_above_the_lowest_ev": 0.070}
{"conformer": "5", "shape": "C2-C3-Si5-C6 63°; C3-Si5-N8-C9 86°; C10-C11-O12-C13 151°; C11-C14-S15-N16 -40°; C14-S15-N16-H40 -64°; hydrogen bond N16-H···O21 2.09 Å; hydrogen bond N16-H···O12 2.24 Å", "energy_above_the_lowest_ev": 0.088}

**C#C[C@H](Br)[Si](C)(C)N1CC[C@H](OC)[C@@H](S(N)(=O)=O)[C@@H]1C(=O)O**

{"conformer": "1", "shape": "C2-C3-Si5-C6 -58°; C3-Si5-N8-C9 -81°; C10-C11-O12-C13 157°; C11-C14-S15-N16 -168°; C14-S15-N16-H40 -133°; Si5 on N8 equatorial; O12 on C11 axial; S15 on C14 axial; C20 on C19 axial", "energy_above_the_lowest_ev": 0.000}
{"conformer": "2", "shape": "C2-C3-Si5-C6 -64°; C3-Si5-N8-C9 81°; C10-C11-O12-C13 165°; C11-C14-S15-N16 61°; C14-S15-N16-H40 128°; Si5 on N8 axial; O12 on C11 axial; S15 on C14 axial; C20 on C19 axial", "energy_above_the_lowest_ev": 0.042}
{"conformer": "3", "shape": "C2-C3-Si5-C6 52°; C3-Si5-N8-C9 -77°; C10-C11-O12-C13 163°; C11-C14-S15-N16 -76°; C14-S15-N16-H40 -103°; Si5 on N8 equatorial; O12 on C11 axial; S15 on C14 axial; C20 on C19 axial", "energy_above_the_lowest_ev": 0.046}
{"conformer": "4", "shape": "C2-C3-Si5-C6 177°; C3-Si5-N8-C9 61°; C10-C11-O12-C13 75°; C11-C14-S15-N16 -75°; C14-S15-N16-H40 50°; hydrogen bond N16-H···O12 2.08 Å; hydrogen bond O22-H···O17 1.72 Å", "energy_above_the_lowest_ev": 0.046}
{"conformer": "5", "shape": "C2-C3-Si5-C6 -59°; C3-Si5-N8-C9 -72°; C10-C11-O12-C13 166°; C11-C14-S15-N16 59°; C14-S15-N16-H40 -96°; Si5 on N8 equatorial; O12 on C11 axial; S15 on C14 axial; C20 on C19 axial", "energy_above_the_lowest_ev": 0.100}